Conformers, calculated (gas phase, atoms numbered as in the SMILES, hydrogens last, ±0.1 kcal/mol):

**CO[C@H]1CCO[C@@H]2SCCC[C@H]2C1**

conformer	shape	energy above the lowest (kcal/mol)
1	C1-O2-C3-C4 157°; O6 on C7 equatorial; C13 on C12 equatorial	0.00
2	C1-O2-C3-C4 70°; O6 on C7 equatorial; C13 on C12 equatorial	0.05
3	C1-O2-C3-C4 81°; O6 on C7 equatorial; C13 on C12 equatorial	1.35
4	C1-O2-C3-C4 157°; O6 on C7 equatorial; C13 on C12 equatorial	1.53
5	C1-O2-C3-C4 -63°; O6 on C7 equatorial; C13 on C12 equatorial	3.29

**CO[C@H]1CCO[C@H]2c3nc(CCO)oc3O[C@@]2(O)[C@]1(N)C(N)=O**

conformer	shape	energy above the lowest (kcal/mol)
1	C1-O2-C3-C4 150°; N9-C10-C11-C12 13°; C10-C11-C12-O13 -63°; C11-C12-O13-H37 64°; O16-C17-O18-H38 76°; hydrogen bond O13-H···N9 2.14 Å; hydrogen bond O18-H···O23 1.83 Å; hydrogen bond N20-H···O2 2.13 Å; hydrogen bond N20-H···O6 2.05 Å	0.00
2	C1-O2-C3-C4 156°; N9-C10-C11-C12 10°; C10-C11-C12-O13 -63°; C11-C12-O13-H37 64°; O16-C17-O18-H38 78°; hydrogen bond O13-H···N9 2.16 Å; hydrogen bond O18-H···O23 1.76 Å	0.19
3	C1-O2-C3-C4 96°; N9-C10-C11-C12 -130°; C10-C11-C12-O13 62°; C11-C12-O13-H37 -170°; O16-C17-O18-H38 73°; hydrogen bond O18-H···O23 1.75 Å; hydrogen bond N20-H···O6 2.18 Å	1.45
4	C1-O2-C3-C4 -46°; N9-C10-C11-C12 -115°; C10-C11-C12-O13 54°; C11-C12-O13-H37 52°; O16-C17-O18-H38 73°; hydrogen bond O18-H···O23 1.74 Å; hydrogen bond N20-H···O6 2.19 Å	3.88
5	C1-O2-C3-C4 81°; N9-C10-C11-C12 -11°; C10-C11-C12-O13 62°; C11-C12-O13-H37 -65°; O16-C17-O18-H38 78°; hydrogen bond O13-H···N9 2.15 Å; hydrogen bond O18-H···N20 1.98 Å; hydrogen bond N20-H···O2 2.06 Å; hydrogen bond N22-H···O18 2.04 Å	5.57

**CO[C@H]1CCO[C@@H]2c3nc(CCO)oc3O[C@]2(O)[C@]1(N)C(N)=O**

conformer	shape	energy above the lowest (kcal/mol)
1	C1-O2-C3-C4 154°; N9-C10-C11-C12 -10°; C10-C11-C12-O13 62°; C11-C12-O13-H37 -64°; O16-C17-O18-H38 -80°; hydrogen bond O13-H···N9 2.15 Å; hydrogen bond O18-H···N20 1.84 Å; hydrogen bond N20-H···O2 2.01 Å; hydrogen bond N20-H···O23 2.09 Å; hydrogen bond N22-H···O6 1.99 Å	0.00
2	C1-O2-C3-C4 154°; N9-C10-C11-C12 -145°; C10-C11-C12-O13 58°; C11-C12-O13-H37 -77°; O16-C17-O18-H38 -79°; hydrogen bond O18-H···N20 1.85 Å; hydrogen bond N20-H···O2 2.01 Å; hydrogen bond N20-H···O23 2.09 Å; hydrogen bond N22-H···O6 1.98 Å	3.20
3	C1-O2-C3-C4 83°; N9-C10-C11-C12 -67°; C10-C11-C12-O13 -63°; C11-C12-O13-H37 174°; O16-C17-O18-H38 -81°; hydrogen bond O18-H···N20 1.83 Å; hydrogen bond N20-H···O2 1.95 Å; hydrogen bond N20-H···O23 2.11 Å; hydrogen bond N22-H···O6 1.98 Å	5.09
4	C1-O2-C3-C4 86°; N9-C10-C11-C12 -129°; C10-C11-C12-O13 62°; C11-C12-O13-H37 -172°; O16-C17-O18-H38 -86°; hydrogen bond O18-H···N20 1.93 Å; hydrogen bond N22-H···O6 1.87 Å	6.24
5	C1-O2-C3-C4 -42°; N9-C10-C11-C12 -109°; C10-C11-C12-O13 178°; C11-C12-O13-H37 69°; O16-C17-O18-H38 -78°; hydrogen bond O18-H···N20 1.89 Å; hydrogen bond N20-H···O2 2.05 Å; hydrogen bond N22-H···O6 1.85 Å	7.61

**CO[C@H]1CCOC[C@](O)(SC)C1**

conformer	shape	energy above the lowest (kcal/mol)
1	C1-O2-C3-C4 156°; C7-C8-O9-H23 112°; C7-C8-S10-C11 164°; hydrogen bond O9-H···O2 1.77 Å	0.00
2	C1-O2-C3-C4 69°; C7-C8-O9-H23 77°; C7-C8-S10-C11 177°; hydrogen bond O9-H···O2 1.97 Å	0.49
3	C1-O2-C3-C4 151°; C7-C8-O9-H23 128°; C7-C8-S10-C11 62°; hydrogen bond O9-H···O2 1.79 Å	0.76
4	C1-O2-C3-C4 70°; C7-C8-O9-H23 78°; C7-C8-S10-C11 -53°; hydrogen bond O9-H···O2 1.99 Å	1.11
5	C1-O2-C3-C4 144°; C7-C8-O9-H23 67°; C7-C8-S10-C11 -53°; hydrogen bond O9-H···O2 2.10 Å	2.60

**CO[C@H]1CCOC[C@@](O)(SC)C1**

conformer	shape	energy above the lowest (kcal/mol)
1	C1-O2-C3-C4 163°; C7-C8-O9-H23 -31°; C7-C8-S10-C11 -69°; hydrogen bond O9-H···O6 2.07 Å	0.00
2	C1-O2-C3-C4 158°; C7-C8-O9-H23 70°; C7-C8-S10-C11 176°	1.13
3	C1-O2-C3-C4 161°; C7-C8-O9-H23 -30°; C7-C8-S10-C11 -175°; hydrogen bond O9-H···O6 2.06 Å	1.36
4	C1-O2-C3-C4 80°; C7-C8-O9-H23 -30°; C7-C8-S10-C11 -175°; hydrogen bond O9-H···O6 2.06 Å	1.42
5	C1-O2-C3-C4 153°; C7-C8-O9-H23 169°; C7-C8-S10-C11 -53°	1.68

**CO[C@H]1CCOC[C@H]2CCNC[C@]21[C@H](C)CCCCc1cnn[nH]1**

conformer	shape	energy above the lowest (kcal/mol)
1	C1-O2-C3-C4 -38°; C12-C13-C14-C15 171°; C13-C14-C16-C17 166°; C14-C16-C17-C18 -172°; C16-C17-C18-C19 59°; C7 on C8 axial; C14 on C13 axial; C3 on C13 equatorial; hydrogen bond N24-H···O2 1.90 Å	0.00
2	C1-O2-C3-C4 71°; C12-C13-C14-C15 -166°; C13-C14-C16-C17 -147°; C14-C16-C17-C18 -173°; C16-C17-C18-C19 -66°; C7 on C8 axial; C14 on C13 axial; C3 on C13 equatorial	2.15
3	C1-O2-C3-C4 76°; C12-C13-C14-C15 -69°; C13-C14-C16-C17 180°; C14-C16-C17-C18 166°; C16-C17-C18-C19 61°	2.72
4	C1-O2-C3-C4 89°; C12-C13-C14-C15 -49°; C13-C14-C16-C17 -146°; C14-C16-C17-C18 180°; C16-C17-C18-C19 -175°	3.86
5	C1-O2-C3-C4 78°; C12-C13-C14-C15 76°; C13-C14-C16-C17 -159°; C14-C16-C17-C18 168°; C16-C17-C18-C19 -100°	4.20